Computed reaction enthalpies from bond strengths (gas phase, 298.15 K, bond dissociation enthalpies in kJ/mol, ±2 kJ/mol)

c1ccc(CC2CCNC2)cc1 + S -> SCc1ccccc1 + C1CCNC1: ΔH 27.8 kJ/mol
  broken: C-C in c1ccc(CC2CCNC2)cc1 315.0, S-H in S 380.5
  formed: C-S in SCc1ccccc1 260.7, C-H in C1CCNC1 407.0